Bond strengths (computed, isolated molecules, 298.15 K, from a machine-learned potential, ±0.02 eV)

O=P(O)(O)OCC(O)C1CCC1

| bond | radicals formed | bond dissociation enthalpy (eV) |
| --- | --- | --- |
| O-P | O=[P](O)OCC(O)C1CCC1 + [OH] | 5.472 |
| O-H | [O]P(=O)(O)OCC(O)C1CCC1 + [H] | 5.136 |
| O-P | O=[P](O)O + [O]CC(O)C1CCC1 | 5.042 |
| O-H | [O]C(COP(=O)(O)O)C1CCC1 + [H] | 4.694 |
| C-O | O=P(O)(O)OC[CH]C1CCC1 + [OH] | 4.368 |
| C-H | O=P(O)(O)OCC(O)C1[CH]CC1 + [H] | 4.357 |
| C-H | O=P(O)(O)OCC(O)C1C[CH]C1 + [H] | 4.341 |
| C-H | O=P(O)(O)OCC(O)[C]1CCC1 + [H] | 4.332 |
| C-H | O=P(O)(O)O[CH]C(O)C1CCC1 + [H] | 4.328 |
| C-O | [O]P(=O)(O)O + [CH2]C(O)C1CCC1 | 4.282 |
| C-H | O=P(O)(O)OC[C](O)C1CCC1 + [H] | 4.071 |
| C-C | [CH2]OP(=O)(O)O + O[CH]C1CCC1 | 3.973 |
| C-C | O=P(O)(O)OC[CH]O + [CH]1CCC1 | 3.747 |

O=[N+]([O-])c1cnc(Br)cn1

| bond | radicals formed | bond dissociation enthalpy (eV) |
| --- | --- | --- |
| C-H | O=[N+]([O-])c1[c]nc(Br)cn1 + [H] | 4.793 |
| C-H | O=[N+]([O-])c1cnc(Br)[c]n1 + [H] | 4.784 |
| C-Br | O=[N+]([O-])c1cn[c]cn1 + [Br] | 3.356 |
| C-N | O=[N+][O-] + Brc1cn[c]cn1 | 2.789 |

N#Cc1nccc(CO)n1

| bond | radicals formed | bond dissociation enthalpy (eV) |
| --- | --- | --- |
| C-C | [C]#N + OCc1ccn[c]n1 | 5.403 |
| C-H | N#Cc1nc[c]c(CO)n1 + [H] | 4.995 |
| C-H | N#Cc1n[c]cc(CO)n1 + [H] | 4.697 |
| O-H | N#Cc1nccc(C[O])n1 + [H] | 4.597 |
| C-C | N#Cc1n[c]ccn1 + [CH2]O | 4.254 |
| C-O | [CH2]c1ccnc(C#N)n1 + [OH] | 3.654 |
| C-H | N#Cc1nccc([CH]O)n1 + [H] | 3.391 |

COCC=CC(=O)CC(C)=O

| bond | radicals formed | bond dissociation enthalpy (eV) |
| --- | --- | --- |
| C-H | COCC=[C]C(=O)CC(C)=O + [H] | 4.803 |
| C-H | COC[C]=CC(=O)CC(C)=O + [H] | 4.755 |
| C-C | [CH]=CCOC + CC(=O)C[C]=O | 4.272 |
| C-C | [CH2]OC + [CH]=CC(=O)CC(C)=O | 4.265 |
| C-H | [CH2]OCC=CC(=O)CC(C)=O + [H] | 4.207 |
| C-H | [CH2]C(=O)CC(=O)C=CCOC + [H] | 4.197 |
| C-H | COCC=CC(=O)[CH]C(C)=O + [H] | 3.974 |
| C-C | COCC=CC(=O)C[C]=O + [CH3] | 3.735 |
| C-O | [CH3] + CC(=O)CC(=O)C=CC[O] | 3.661 |
| C-C | COCC=C[C]=O + [CH2]C(C)=O | 3.364 |
| C-C | [CH2]C(=O)C=CCOC + C[C]=O | 3.345 |
| C-H | CO[CH]C=CC(=O)CC(C)=O + [H] | 3.323 |
| C-O | C[O] + [CH2]C=CC(=O)CC(C)=O | 2.961 |